Computed positions (bohr), a relaxed molecule. Atoms in no particular order

atom x y z
O1 -5.032 -1.546 0.918
C2 -1.540 -1.401 -4.310
C3 2.191 -1.680 3.351
H4 -1.155 2.188 3.420
C5 -4.210 0.250 2.104
C6 1.439 0.334 -0.869
H7 1.492 -2.128 5.223
H8 -0.256 4.798 -2.580
H9 -7.552 1.363 4.026
H10 3.117 -3.164 -2.102
H11 6.741 0.587 0.331
H12 2.143 2.165 -0.200
H13 4.458 -0.462 -3.496
H14 -6.597 3.422 1.592
C15 3.719 -1.224 -1.729
H16 -0.770 -2.681 0.790
H17 -2.390 3.589 -5.071
C18 -1.061 3.199 -3.567
H19 -2.667 -2.541 -3.014
H20 7.195 -2.648 -0.130
H21 -2.764 -0.780 -5.840
H22 -0.067 -2.601 -5.108
C23 5.759 -1.233 0.302
C24 -0.428 0.832 -2.960
H25 5.960 -2.230 4.376
C26 4.663 -1.752 2.866
C27 0.225 -0.986 1.416
N28 -1.705 0.582 2.572
C29 -5.925 2.268 3.158
H30 -4.994 3.483 4.531

Bonds of each atom but hydrogen, with their lengths:
O1: C5 2.304
C2: H19 2.061, H21 2.055, H22 2.061, C24 2.836
C3: H7 2.048, C26 2.520, C27 2.844
C5: O1 2.304, N28 2.570, C29 2.850
C6: H12 2.073, C15 2.892, C24 2.847, C27 2.905
C15: C6 2.892, H10 2.065, H13 2.061, C23 2.879
C18: H8 2.044, H17 2.045, C24 2.524
C23: H11 2.068, C15 2.879, H20 2.062, C26 2.836
C24: C2 2.836, C6 2.847, C18 2.524
C26: C3 2.520, C23 2.836, H25 2.047
C27: C3 2.844, C6 2.905, H16 2.063, N28 2.742
N28: H4 1.898, C5 2.570, C27 2.742
C29: C5 2.850, H9 2.054, H14 2.058, H30 2.056

Double bonds: O1=C5, C3=C26, C18=C24

SMILES: C=C(C)[C@@H]1CCC=C[C@H]1NC(C)=O

Atoms in the order of the SMILES: C18, C24, C2, C6, C15, C23, C26, C3, C27, N28, C5, C29, O1